Reaction thermochemistry (calculated, isolated molecules, 298.15 K, ±0.02 eV):

| reaction | type | heat of reaction (eV) |
| --- | --- | --- |
| CSCC#CCCl + O (water) ⇌ CSCC#CCO + Cl (hydrogen chloride) | exchange of chlorine for hydroxyl | 0.217 |
| CSCC#CCCl + OO (hydrogen peroxide) ⇌ CS(=O)CC#CCCl + O (water) | oxidation of the sulfur atom with hydrogen peroxide | -2.291 |
| CSCC#CCCl + C (methane) ⇌ C#CCSC + CCCl (chloroethane) | exchange of groups with methane | 0.111 |
| CSCC#CCCl + C (methane) ⇌ C#CCCl (chloromethylacetylene) + CCSC | exchange of groups with methane | 0.268 |
| CSCC#CCCl + ClCl (chlorine) ⇌ ClCC#CCSCCl + Cl (hydrogen chloride) | chlorination of a saturated carbon | -1.207 |
| CSCC#CCCl + [H][H] (hydrogen) ⇌ CSCC=CCCl | hydrogenation of the C#C bond to C=C | -1.903 |
| CSCC#CCCl + ClCl (chlorine) ⇌ CSCC#CC(Cl)Cl + Cl (hydrogen chloride) | chlorination of a saturated carbon | -1.036 |
| CSCC#CCF + ClCl (chlorine) ⇌ FCC#CCSCCl + Cl (hydrogen chloride) | chlorination of a saturated carbon | -1.198 |
| CSCC#CCF + ClCl (chlorine) ⇌ CSCC#CC(F)Cl + Cl (hydrogen chloride) | chlorination of a saturated carbon | -1.202 |
| CSCC#CCF + C (methane) ⇌ CC#CCF + CSC (dimethyl sulfide) | exchange of groups with methane | 0.064 |
| CSCC#CCF + OO (hydrogen peroxide) ⇌ CS(=O)CC#CCF + O (water) | oxidation of the sulfur atom with hydrogen peroxide | -2.286 |
| CSCC#CCF + [H][H] (hydrogen) ⇌ CSCC=CCF | hydrogenation of the C#C bond to C=C | -1.890 |
| CSCC#CCF + C (methane) ⇌ C#CCF (fluoromethylacetylene) + CCSC | exchange of groups with methane | 0.264 |